# Calculated isomers (isolated molecules, 298.15 K)

## C10H14N4O2 (±0.3 kcal/mol)

isomer,enthalpy above the lowest of these (kcal/mol)
CC(=O)N1C[C@@H]1/N=C\n1cncc1CCO,4.2
CC(=O)N1C[C@@H]1/N=C/n1cncc1CCO,0.0

## C8H15ClO3S (±0.2 kcal/mol)

isomer,enthalpy above the lowest of these (kcal/mol)
CS(=O)(=O)[C@@H]1C[C@@H](CO)CC[C@@H]1Cl,1.4
CS(=O)(=O)[C@@H]1C[C@@H](CO)CC[C@H]1Cl,0.4
CS(=O)(=O)[C@@H]1C[C@H](CO)CC[C@H]1Cl,0.1
CS(=O)(=O)[C@@H]1C[C@H](CO)CC[C@@H]1Cl,0.0

## C6H8O4 (±0.2 kcal/mol)

isomer,enthalpy above the lowest of these (kcal/mol)
COC(=O)/C=C\C(=O)OC,4.7
COC(=O)/C=C/C(=O)OC,0.0

## C3H11BO4Si (±0.19 kcal/mol)

isomer,enthalpy above the lowest of these (kcal/mol)
OB(O)C[C@@H](O)[C@@H](O)[SiH3],0.8
OB(O)C[C@@H](O)[C@H](O)[SiH3],0.0

## C10H15F3O (±0.2 kcal/mol)

isomer,enthalpy above the lowest of these (kcal/mol)
C=C[C@@H](O/C=C\C(C)(C)C)C(F)(F)F,0.6
C=C[C@@H](O/C=C/C(C)(C)C)C(F)(F)F,0.0

## C13H10N4 (±0.3 kcal/mol)

isomer,enthalpy above the lowest of these (kcal/mol)
C(=C/n1cnc2nnccc21)/c1ccccc1,0.6
C(=C\n1cnc2nnccc21)/c1ccccc1,0.0

## C11H18O (±0.5 kcal/mol)

isomer,enthalpy above the lowest of these (kcal/mol)
OCC/C(=C\C1CCC1)C1CC1,53.9
CO[C@@H]1C=CCC[C@@H]1C1CCC1,38.1
C=C[C@@H]1CO[C@@H]2[C@@H](CC)CC[C@@H]21,18.2
C1CC[C@@]23CCC[C@@H]2OC[C@H]3C1,0.0

## C6H6OS (±0.4 kcal/mol)

isomer,enthalpy above the lowest of these (kcal/mol)
c1csc([C@@H]2CO2)c1,37.1
C=Cc1cocc1S,33.4
CC(=O)c1cccs1,4.4
Oc1ccc(S)cc1,3.3
Oc1cccc(S)c1,2.6
Oc1ccccc1S,0.0